## Computed enthalpies of isomers (isolated molecules, 298.15 K)

### C4H7NO2S (±0.8 kJ/mol)

isomer	relative enthalpy (kJ/mol)
CC(=O)O[C@@H]1C[N@]1S	5.7
CC(=O)O[C@@H]1C[N@@]1S	0.0

### C4H8N2 (±0.7 kJ/mol)

isomer	relative enthalpy (kJ/mol)
C=C/C=N\CN	14.2
C=C/C=N/CN	0.0

### C3H6O4 (±1.4 kJ/mol)

isomer	relative enthalpy (kJ/mol)
CO[C@@H]1OCOO1	112.2
O=C(CCO)OO	0.0

### C7H11NO3 (±0.9 kJ/mol)

isomer	relative enthalpy (kJ/mol)
COC[C@@H]1NC(=O)[C@@H]1[C@H]1CO1	5.6
COC[C@@H]1NC(=O)[C@@H]1[C@@H]1CO1	0.9
COC[C@@H]1NC(=O)[C@H]1[C@H]1CO1	0.0
COC[C@@H]1NC(=O)[C@H]1[C@@H]1CO1	2.3